**Computed geometry and vibrations (isolated molecules, Å, at the energy minimum)**

COC(CF)(COC(C)=O)OC, C7H13FO4

Frequencies (harmonic, cm-1): 26, 45, 68, 93, 104, 107, 141, 172, 181, 192, 239, 262, 295, 322, 356, 366, 432, 488, 603, 605, 624, 661, 802, 891, 939, 958, 1005, 1056, 1073, 1083, 1103, 1118, 1150, 1184, 1185, 1201, 1212, 1230, 1258, 1277, 1302, 1336, 1405, 1420, 1428, 1470, 1479, 1481, 1488, 1505, 1507, 1511, 1514, 1527, 1529, 1806, 3031, 3033, 3066, 3090, 3093, 3104, 3106, 3141, 3148, 3151, 3152, 3154, 3183
Zero-point energy: 539.9 kJ/mol
Entropy at 298.15 K (vibrations below 60 cm^-1 counted as 60): 497.4 J/(mol K)
Rotational constants (GHz): 1.449, 0.569, 0.500

25
C7H13FO4
C 1.665 -2.684 0.806
O 0.452 -2.024 0.480
C 0.536 -0.632 0.367
C 1.185 0.041 1.568
F 0.571 -0.382 2.731
C -0.919 -0.218 0.211
O -0.943 1.190 -0.030
C -2.164 1.699 -0.291
C -2.089 3.182 -0.495
O -3.161 1.029 -0.348
O 1.360 -0.229 -0.693
C 0.904 -0.602 -1.984
H 1.487 -3.741 0.638
H 1.927 -2.528 1.853
H 2.481 -2.347 0.166
H 2.242 -0.213 1.615
H 1.069 1.118 1.480
H -1.382 -0.756 -0.612
H -1.459 -0.455 1.125
H -1.401 3.407 -1.307
H -3.077 3.565 -0.722
H -1.702 3.653 0.406
H 0.625 -1.655 -2.011
H 0.057 0.011 -2.294
H 1.734 -0.429 -2.662

N#CC[C@H]1CCC=C1S, C7H9NS

Frequencies (harmonic, cm-1): 63, 110, 124, 183, 202, 223, 304, 347, 373, 456, 531, 559, 669, 799, 838, 853, 900, 926, 938, 962, 975, 1012, 1066, 1087, 1104, 1174, 1237, 1239, 1266, 1298, 1322, 1343, 1360, 1376, 1477, 1492, 1509, 1653, 2296, 2690, 3028, 3051, 3060, 3069, 3091, 3109, 3119, 3204
Zero-point energy: 377.2 kJ/mol
Entropy at 298.15 K (vibrations below 60 cm^-1 counted as 60): 398.3 J/(mol K)
Rotational constants (GHz): 2.035, 0.973, 0.707

18
C7H9NS
N 1.431 1.579 3.050
C 1.093 0.724 2.349
C 0.641 -0.325 1.438
C -0.425 0.195 0.460
C 0.134 1.210 -0.551
C 0.537 0.375 -1.780
C -0.349 -0.835 -1.662
C -0.885 -0.929 -0.440
S -1.810 -2.298 0.147
H 1.502 -0.697 0.880
H 0.247 -1.156 2.022
H -1.249 0.613 1.042
H 0.952 1.798 -0.139
H -0.661 1.899 -0.833
H 1.591 0.085 -1.749
H 0.387 0.916 -2.713
H -0.498 -1.555 -2.454
H -2.638 -1.597 0.931

CC(C)c1cc(C(C)(C)C)no1, C10H17NO

Frequencies (harmonic, cm-1): 27, 42, 92, 130, 164, 215, 224, 226, 259, 271, 281, 290, 326, 334, 357, 383, 447, 473, 519, 581, 668, 710, 741, 807, 846, 895, 935, 938, 952, 960, 966, 979, 999, 1012, 1051, 1053, 1077, 1118, 1141, 1199, 1250, 1252, 1259, 1315, 1343, 1356, 1400, 1404, 1404, 1422, 1430, 1453, 1484, 1490, 1491, 1495, 1499, 1505, 1506, 1510, 1511, 1522, 1540, 1651, 3029, 3032, 3040, 3041, 3042, 3055, 3106, 3110, 3113, 3115, 3119, 3120, 3123, 3124, 3128, 3131, 3269
Zero-point energy: 669.2 kJ/mol
Entropy at 298.15 K (vibrations below 60 cm^-1 counted as 60): 471.2 J/(mol K)
Rotational constants (GHz): 2.176, 0.472, 0.466

29
C10H17NO
C 0.385 -3.223 -1.864
C 0.063 -1.776 -2.238
C 0.942 -1.299 -3.393
C 0.209 -0.880 -1.055
C -0.655 -0.102 -0.360
C 0.147 0.487 0.663
C -0.292 1.449 1.734
C -0.868 2.699 1.063
C -1.379 0.778 2.579
C 0.881 1.840 2.626
N 1.390 0.086 0.577
O 1.438 -0.786 -0.516
H 1.422 -3.308 -1.541
H -0.254 -3.572 -1.055
H 0.240 -3.874 -2.726
H -0.984 -1.713 -2.540
H 0.702 -0.274 -3.674
H 1.993 -1.336 -3.109
H 0.799 -1.938 -4.263
H -1.705 0.031 -0.546
H -1.201 3.406 1.823
H -0.115 3.187 0.444
H -1.722 2.452 0.431
H -0.990 -0.114 3.069
H -1.728 1.469 3.348
H -2.234 0.489 1.968
H 1.671 2.316 2.048
H 0.537 2.539 3.389
H 1.308 0.968 3.117